Bond dissociation enthalpies (computed, gas phase, 298.15 K, ±0.02 eV):

CC(C)(C)c1cccc(C=CCCO)c1:

bond	radicals formed	bond dissociation enthalpy (eV)
C-C	[CH3] + C[C](C)c1cccc(C=CCCO)c1	3.291
C-C	C[C](C)C + OCCC=Cc1c[c]ccc1	4.266
C-C	CC(C)(C)c1c[c]ccc1 + [CH]=CCCO	5.063
C-C	[CH]=Cc1cccc(C(C)(C)C)c1 + [CH2]CO	4.478
C-C	[CH2]C=Cc1cccc(C(C)(C)C)c1 + [CH2]O	2.977
C-O	[CH2]CC=Cc1cccc(C(C)(C)C)c1 + [OH]	4.145
C-H	[CH2]C(C)(C)c1cccc(C=CCCO)c1 + [H]	4.428
C-H	CC(C)(C)c1[c]ccc(C=CCCO)c1 + [H]	4.844
C-H	CC(C)(C)c1c[c]cc(C=CCCO)c1 + [H]	4.868
C-H	CC(C)(C)c1cc[c]c(C=CCCO)c1 + [H]	4.869
C-H	CC(C)(C)c1cccc([C]=CCCO)c1 + [H]	4.513
C-H	CC(C)(C)c1cccc(C=[C]CCO)c1 + [H]	4.683
C-H	CC(C)(C)c1cccc(C=C[CH]CO)c1 + [H]	3.621
C-H	CC(C)(C)c1cccc(C=CC[CH]O)c1 + [H]	4.112
O-H	CC(C)(C)c1cccc(C=CCC[O])c1 + [H]	4.602
C-H	CC(C)(C)c1[c]c(C=CCCO)ccc1 + [H]	4.841

CC(C)c1cc(S)nc(CN)c1:

bond	radicals formed	bond dissociation enthalpy (eV)
C-C	[CH3] + C[CH]c1cc(S)nc(CN)c1	3.367
C-C	C[CH]C + NCc1c[c]cc(S)n1	4.394
C-S	CC(C)c1c[c]nc(CN)c1 + [SH]	3.686
C-C	CC(C)c1c[c]nc(S)c1 + [CH2]N	4.035
C-N	[CH2]c1cc(C(C)C)cc(S)n1 + [NH2]	3.246
C-H	[CH2]C(C)c1cc(S)nc(CN)c1 + [H]	4.414
C-H	C[C](C)c1cc(S)nc(CN)c1 + [H]	3.772
C-H	CC(C)c1[c]c(S)nc(CN)c1 + [H]	4.937
S-H	CC(C)c1cc([S])nc(CN)c1 + [H]	3.721
C-H	CC(C)c1cc(S)nc([CH]N)c1 + [H]	3.499
N-H	CC(C)c1cc(S)nc(C[NH])c1 + [H]	4.321
C-H	CC(C)c1[c]c(CN)nc(S)c1 + [H]	4.907

C=CC(=C)Cl:

bond	radicals formed	bond dissociation enthalpy (eV)
C-C	[CH]=C + C=[C]Cl	4.948
C-Cl	C=[C]C=C + [Cl]	3.737
C-H	[CH]=CC(=C)Cl + [H]	4.886
C-H	C=[C]C(=C)Cl + [H]	4.531
C-H	[CH]=C(Cl)C=C + [H]	4.888

OB(O)C1CC=CCC1:

bond	radicals formed	bond dissociation enthalpy (eV)
B-O	[OH] + O[B]C1CC=CCC1	6.481
C-B	O[B]O + [CH]1CC=CCC1	4.355
O-H	[O]B(O)C1CC=CCC1 + [H]	4.928
C-H	OB(O)[C]1CC=CCC1 + [H]	3.953
C-H	OB(O)C1[CH]C=CCC1 + [H]	3.579
C-H	OB(O)C1C[C]=CCC1 + [H]	4.723
C-H	OB(O)C1CC=[C]CC1 + [H]	4.731
C-H	OB(O)C1C[CH]C=CC1 + [H]	3.649
C-H	OB(O)C1[CH]CC=CC1 + [H]	4.208

NC(=O)c1ccc2c(Br)c[nH]c2c1:

bond	radicals formed	bond dissociation enthalpy (eV)
C-N	[NH2] + O=[C]c1ccc2c(Br)c[nH]c2c1	4.242
C-C	N[C]=O + Brc1c[nH]c2c[c]ccc12	4.418
C-Br	NC(=O)c1ccc2[c]c[nH]c2c1 + [Br]	3.803
N-H	[NH]C(=O)c1ccc2c(Br)c[nH]c2c1 + [H]	4.781
C-H	NC(=O)c1[c]cc2c(Br)c[nH]c2c1 + [H]	4.825
C-H	NC(=O)c1c[c]c2c(Br)c[nH]c2c1 + [H]	4.959
C-H	NC(=O)c1ccc2c(Br)[c][nH]c2c1 + [H]	5.238
N-H	NC(=O)c1ccc2c(c1)[N]C=C2Br + [H]	3.917
C-H	NC(=O)c1[c]c2[nH]cc(Br)c2cc1 + [H]	4.897

C#Cc1coc(C)n1:

bond	radicals formed	bond dissociation enthalpy (eV)
C-C	[C]#C + Cc1n[c]co1	6.286
C-C	C#Cc1co[c]n1 + [CH3]	4.954
C-H	[C]#Cc1coc(C)n1 + [H]	5.638
C-H	C#Cc1[c]oc(C)n1 + [H]	5.283
C-H	C#Cc1coc([CH2])n1 + [H]	3.944